# Computed reaction enthalpies from bond strengths (gas phase, 298.15 K, bond dissociation enthalpies in kcal/mol, ±0.6 kcal/mol)

CSc1cccc(O)n1 + N (ammonia) → Nc1cccc(O)n1 + CS (methanethiol); broken C-S in CSc1cccc(O)n1 85.0, N-H in N (ammonia) 107.2; formed C-N in Nc1cccc(O)n1 106.0, S-H in CS (methanethiol) 86.1; ΔH 192.2 - 192.1 = 0.1 kcal/mol

O=C(CC1CCC1)CC(O)C(F)(F)F + F (hydrogen fluoride) → O=C(CF)CC1CCC1 + OCC(F)(F)F; broken C-C in O=C(CC1CCC1)CC(O)C(F)(F)F 83.4, F-H in F (hydrogen fluoride) 136.3; formed C-F in O=C(CF)CC1CCC1 104.6, C-H in OCC(F)(F)F 96.6; ΔH 219.7 - 201.2 = 18.5 kcal/mol